# Geometry (calculated, isolated molecules, Å, at the energy minimum)

18
C6H7N3O2
N 0.8658 1.2650 2.8450
H -1.6197 -0.4648 1.1689
H 0.0433 -1.9971 0.2450
N -1.0228 -1.1792 -1.4275
C 0.2274 1.3501 1.8845
H 3.0792 -0.0467 0.0341
H 1.9680 -0.6531 1.1975
N 2.2127 -0.5148 0.2332
C -0.5690 1.3552 0.6575
O -2.7461 0.4407 -1.4937
C 1.2680 -0.5137 -0.7373
O 1.4661 -0.1179 -1.8692
C -1.0659 -0.0449 0.3319
H -1.4262 2.0151 0.7871
C -1.8293 -0.1527 -1.0011
H 0.0340 1.7574 -0.1577
C -0.0836 -1.0731 -0.3181
H -0.8022 -1.4255 -2.3801
SMILES: N#CC[C@H]1C(=O)N[C@H]1C(N)=O

18
C6H7N3O2
H -1.3746 1.1082 -1.5415
C 0.3749 -0.4995 -0.5681
N -3.0090 0.6846 0.2794
H -0.9801 0.0651 2.6620
H 2.3481 -1.5285 -0.6602
N -0.4953 1.2197 -2.0167
O 1.7060 0.6837 -2.1613
C 0.6104 0.5259 -1.6612
H -0.4382 -1.1706 -0.8546
C 0.2351 0.0712 0.8706
C -1.0154 -0.3173 1.6437
N 1.5691 -1.1944 -0.1164
H -1.1177 -1.4013 1.6947
C -2.1752 0.2328 0.9416
C 1.5301 -0.7108 1.1652
H 0.4022 1.1468 0.9083
H -0.4020 1.9371 -2.7123
O 2.2315 -0.8528 2.1270
SMILES: N#CC[C@H]1C(=O)N[C@@H]1C(N)=O

29
C13H14N2
N -0.5580 2.2796 0.4920
H -0.6842 -0.0462 -2.5731
H 0.5383 -0.2818 2.1061
C 0.2175 -0.8943 -0.8270
H -0.2510 5.2930 2.9222
H -0.9146 3.2052 0.3372
C 0.8547 -2.0205 -0.3100
C -0.0136 0.2923 0.0044
C -1.2209 4.8160 2.9785
C -0.1673 2.5492 2.9369
H -2.3179 3.0351 3.0611
H 0.7613 3.1192 3.0100
N -0.4751 1.4199 -0.5373
H -0.2832 -2.0282 -3.9861
H 1.1923 -2.0255 0.7175
C 0.8955 -4.3769 -3.2981
H 1.5786 -4.0014 -0.6849
C -0.1745 1.7462 1.6741
H -0.0376 -4.9196 -3.4543
C 0.6732 -3.1655 -2.4377
C -0.1906 -0.9158 -2.1639
C -1.3343 3.4889 3.0098
C 1.0779 -3.1391 -1.1063
H -2.0898 5.4565 3.0200
C 0.0368 -2.0331 -2.9516
H 1.2791 -4.0957 -4.2779
C 0.1877 0.4472 1.3975
H 1.6060 -5.0604 -2.8370
H -0.1865 1.8556 3.7780
SMILES: C=CCc1cc(-c2ccc(C)cc2)n[nH]1

42
C16H18N4O3S
N 5.0152 -1.6316 0.2024
C 2.9043 0.1325 0.1678
C 0.6455 0.7104 -0.4319
C 0.5008 -0.5399 -1.0857
C -1.6789 1.1448 0.4731
C 2.7673 -1.1227 -0.4697
S -4.3315 1.5025 1.2816
H 1.6129 -4.8188 -3.1468
H -0.3891 0.3901 2.0129
C 1.8264 1.0436 0.1796
C -3.4233 1.4558 2.8742
H 2.2985 -3.1954 -1.8804
H -0.8988 2.0537 2.2662
H -3.1290 2.4724 3.1296
H -3.2575 5.1337 -0.2364
N 4.0660 0.4833 0.7850
N 1.4439 -2.6828 -1.7707
H -1.9540 0.1342 0.1543
H -3.2775 1.8536 -0.7862
O -3.3862 4.2071 -0.4767
C 1.5333 -1.4466 -1.1159
H 0.3060 -5.4186 -2.1150
H -0.2106 2.6292 -0.0725
H -4.1532 1.1022 3.5988
H -0.0694 -4.7946 -3.7180
H 1.9631 1.9916 0.6809
C -0.5320 1.6454 -0.4185
N -2.2600 0.6172 2.8738
H 3.8856 -2.9648 -0.8253
O -0.7936 -2.8181 -2.2141
O -2.0667 3.9888 1.3188
H -0.4290 -0.7859 -1.5720
H 5.9621 -0.1189 1.2479
H -0.9055 1.7609 -1.4401
H -2.5252 -0.3377 2.6656
C 0.3184 -3.3005 -2.2645
C -1.2372 1.0703 1.9395
C -2.9273 2.0023 0.2345
C 3.8945 -1.9688 -0.3950
C 5.0359 -0.3960 0.7628
C -2.7197 3.4818 0.4407
C 0.5759 -4.6661 -2.8547
SMILES: CC(=O)Nc1cc(C[C@H]2CNCS[C@H]2C(=O)O)cc2ncncc12